Reaction thermochemistry, calculated (isolated molecules, 298.15 K, from a machine-learned potential, ±0.03 eV):

{"reaction": "N#CC(O)(CN[N+](=O)[O-])C[N+](=O)[O-] = O=C(CN[N+](=O)[O-])C[N+](=O)[O-] + hydrogen cyanide (C#N)", "type": "reverse of the addition of hydrogen cyanide to the carbonyl group", "delta_h_ev": 0.531}
{"reaction": "O=[N+]([O-])CC(O)CN[N+](=O)[O-] = O=C(CN[N+](=O)[O-])C[N+](=O)[O-] + hydrogen ([H][H])", "type": "reverse of the hydrogenation of the C=O bond", "delta_h_ev": 0.940}
{"reaction": "O=C(CN[N+](=O)[O-])C(Cl)[N+](=O)[O-] + hydrogen chloride (Cl) = O=C(CN[N+](=O)[O-])C[N+](=O)[O-] + chlorine (ClCl)", "type": "reverse of the chlorination of a saturated carbon", "delta_h_ev": 0.941}
{"reaction": "NCC(=O)CN[N+](=O)[O-] + 2 water (O) = O=C(CN[N+](=O)[O-])C[N+](=O)[O-] + 3 hydrogen ([H][H])", "type": "reverse of the reduction of the nitro group with hydrogen", "delta_h_ev": 4.769}
{"reaction": "O=[N+]([O-])CC(CN[N+](=O)[O-])=NO + water (O) = O=C(CN[N+](=O)[O-])C[N+](=O)[O-] + hydroxylamine (NO)", "type": "reverse of the oxime formation", "delta_h_ev": 0.661}
{"reaction": "CN=C(CN[N+](=O)[O-])C[N+](=O)[O-] + water (O) = O=C(CN[N+](=O)[O-])C[N+](=O)[O-] + methylamine (CN)", "type": "reverse of the imine formation with methylamine", "delta_h_ev": 0.184}
{"reaction": "CC(=O)CN[N+](=O)[O-] + nitromethane (C[N+](=O)[O-]) = O=C(CN[N+](=O)[O-])C[N+](=O)[O-] + methane (C)", "type": "reverse of the exchange of groups with methane", "delta_h_ev": 0.135}
{"reaction": "CCN[N+](=O)[O-] + O=CC[N+](=O)[O-] = O=C(CN[N+](=O)[O-])C[N+](=O)[O-] + methane (C)", "type": "reverse of the exchange of groups with methane", "delta_h_ev": -0.302}